## Computed geometry of FC(F)(F)/C=C/C=C/c1ccc(Cl)cc1, C11H8ClF3 (isolated molecules, Å, at the energy minimum)

23
FC(F)(F)/C=C/C=C/c1ccc(Cl)cc1
F 0.5218 3.4850 3.6452
C 1.3830 2.4952 3.8945
F 2.6072 3.0398 3.9570
F 1.1103 2.0308 5.1233
C 1.3235 1.4068 2.8824
C 0.4957 1.4372 1.8325
C 0.4194 0.3841 0.8441
C -0.4297 0.4453 -0.1971
C -0.5975 -0.5526 -1.2510
C -1.5964 -0.3580 -2.2088
C -1.8094 -1.2739 -3.2304
C -1.0079 -2.4036 -3.2981
Cl -1.2585 -3.5548 -4.5627
C -0.0014 -2.6231 -2.3631
C 0.1981 -1.7007 -1.3495
H 2.0008 0.5834 3.0626
H -0.1611 2.2887 1.7037
H 1.0742 -0.4685 0.9785
H -1.0703 1.3179 -0.2771
H -2.2188 0.5251 -2.1511
H -2.5848 -1.1173 -3.9649
H 0.6148 -3.5065 -2.4371
H 0.9869 -1.8802 -0.6330

Rotational constants (GHz): 2.526, 0.124, 0.121